Electron affinities of radicals, computed (isolated molecules, 298.15 K, ±0.02 eV)

{"radical": "O=C([C]1CCC1)C1CC1", "anion": "O=C([C-]1CCC1)C1CC1", "electron_affinity_ev": 1.530}
{"radical": "[NH]CCNC(=O)CS", "anion": "[NH-]CCNC(=O)CS", "electron_affinity_ev": 1.566}
{"radical": "NCCNC(=O)[CH]S", "anion": "NCCNC(=O)[CH-]S", "electron_affinity_ev": 1.662}
{"radical": "C=Cc1cccc(C(=O)N[CH]C(N)=O)c1", "anion": "C=Cc1cccc(C(=O)N[CH-]C(N)=O)c1", "electron_affinity_ev": 1.731}
{"radical": "O=C([C]1CC1)C1CCC1", "anion": "O=C([C-]1CC1)C1CCC1", "electron_affinity_ev": 1.789}
{"radical": "NCCNC(=O)C[S]", "anion": "NCCNC(=O)C[S-]", "electron_affinity_ev": 2.713}
{"radical": "[O]C1COC([N+](=O)[O-])C1", "anion": "O=[N+]([O-])C1CC([O-])CO1", "electron_affinity_ev": 2.728}
{"radical": "NCC[N]C(=O)CS", "anion": "NCC[N-]C(=O)CS", "electron_affinity_ev": 3.133}
{"radical": "[NH]C(=O)c1cccc(C=CCBr)c1", "anion": "[NH-]C(=O)c1cccc(C=CCBr)c1", "electron_affinity_ev": 3.234}
{"radical": "C=Cc1cccc(C(=O)NCC([NH])=O)c1", "anion": "C=Cc1cccc(C(=O)NCC([NH-])=O)c1", "electron_affinity_ev": 3.369}
{"radical": "C=Cc1cccc(C(=O)[N]CC(N)=O)c1", "anion": "C=Cc1cccc(C(=O)[N-]CC(N)=O)c1", "electron_affinity_ev": 3.505}